Bonds broken and formed, calculated (gas phase, 298.15 K, bond dissociation enthalpies in kJ/mol, from a machine-learned potential, ±2 kJ/mol)

CC(=O)Oc1ccc(Br)o1 + hydrogen peroxide (OO) -> OOc1ccc(Br)o1 + acetic acid (CC(=O)O): ΔH -29.0 kJ/mol
  broken: O-C in CC(=O)Oc1ccc(Br)o1 225.3, O-O in hydrogen peroxide (OO) 209.5
  formed: O-O in OOc1ccc(Br)o1 6.3, C-O in acetic acid (CC(=O)O) 457.5

CC(=O)Nc1ccno1 + hydrogen peroxide (OO) -> Oc1ccno1 + CC(=O)NO: ΔH -88.6 kJ/mol
  broken: C-N in CC(=O)Nc1ccno1 492.4, O-O in hydrogen peroxide (OO) 209.5
  formed: C-O in Oc1ccno1 496.4, N-O in CC(=O)NO 294.1